**Geometry and vibrations of C#C[C@H](C=O)/C=C\F, C6H5FO, calculated (gas phase, Å, at the energy minimum)**

Vibrational wavenumbers, cm⁻¹: 30, 78, 150, 170, 198, 251, 397, 479, 539, 626, 656, 669, 713, 787, 830, 927, 1000, 1010, 1069, 1156, 1244, 1271, 1299, 1397, 1427, 1734, 1789, 2174, 2958, 3048, 3216, 3241, 3462
Zero-point energy: 2.479 eV
Entropy at 298.15 K (vibrations below 60 cm^-1 counted as 60): 380.2 J/(mol K)
Rotational constants (GHz): 2.450, 1.552, 1.078

13
C6H5FO
C -0.46 2.65 -0.11
C -0.20 1.50 0.12
C 0.18 0.11 0.38
C 1.71 0.06 0.47
O 2.39 -0.70 -0.17
C -0.35 -0.84 -0.65
C -1.21 -1.81 -0.38
F -1.67 -2.02 0.86
H -0.71 3.66 -0.31
H -0.19 -0.17 1.37
H 2.15 0.79 1.17
H -0.02 -0.73 -1.67
H -1.61 -2.51 -1.10